Calculated geometry (gas phase, Å, at the energy minimum)

C=CO[C@H](/C=C\[SiH3])c1ccc(Cl)cc1, C11H13ClOSi

Rotational constants (GHz): 1.056, 0.263, 0.244

27
C=CO[C@H](/C=C\[SiH3])c1ccc(Cl)cc1 C11H13ClOSi
C -0.961 1.681 -2.130
C -0.459 2.142 -0.986
O -0.363 1.492 0.204
C -0.923 0.196 0.299
C -1.046 -0.130 1.759
C -0.642 0.642 2.775
Si 0.165 2.326 2.734
C -0.073 -0.843 -0.401
C 1.316 -0.769 -0.329
C 2.105 -1.736 -0.936
C 1.494 -2.788 -1.608
Cl 2.474 -3.994 -2.369
C 0.112 -2.885 -1.683
C -0.666 -1.903 -1.078
H -1.339 0.680 -2.257
H -0.972 2.342 -2.980
H -0.059 3.141 -0.892
H -1.922 0.202 -0.154
H -1.493 -1.100 1.950
H -0.805 0.224 3.764
H 1.473 2.324 2.053
H -0.699 3.377 2.166
H 0.413 2.680 4.149
H 1.778 0.054 0.198
H 3.183 -1.681 -0.892
H -0.343 -3.708 -2.214
H -1.745 -1.965 -1.144

O=C(Nc1cccc(/C=N/O)c1)c1c[nH]cn1, C11H10N4O2

Rotational constants (GHz): 0.917, 0.206, 0.168

27
O=C(Nc1cccc(/C=N/O)c1)c1c[nH]cn1 C11H10N4O2
O -0.118 -1.082 2.752
C 0.065 -0.034 2.155
N 0.051 0.130 0.802
C -0.167 -0.827 -0.195
C -0.415 -2.177 0.081
C -0.616 -3.055 -0.976
C -0.576 -2.617 -2.294
C -0.331 -1.272 -2.567
C -0.294 -0.829 -3.961
N -0.081 0.394 -4.259
O -0.092 0.566 -5.648
C -0.128 -0.382 -1.514
C 0.335 1.234 2.865
C 0.413 1.412 4.218
N 0.679 2.745 4.385
C 0.749 3.310 3.148
N 0.546 2.426 2.205
H 0.221 1.078 0.501
H -0.445 -2.514 1.103
H -0.805 -4.097 -0.762
H -0.732 -3.311 -3.108
H -0.451 -1.562 -4.749
H 0.074 1.506 -5.743
H 0.064 0.660 -1.732
H 0.305 0.723 5.033
H 0.799 3.220 5.260
H 0.949 4.356 3.001

NC(=O)CCc1cccc(C(F)(F)F)c1, C10H10F3NO

Rotational constants (GHz): 1.208, 0.298, 0.284

25
NC(=O)CCc1cccc(C(F)(F)F)c1 C10H10F3NO
N -0.192 0.729 3.301
C -0.371 -0.509 2.774
O 0.336 -1.452 3.077
C -1.535 -0.655 1.812
C -1.142 -1.510 0.606
C -0.118 -0.820 -0.254
C 1.249 -0.997 -0.027
C 2.188 -0.318 -0.795
C 1.781 0.550 -1.801
C 0.422 0.725 -2.032
C -0.056 1.678 -3.085
F -0.498 2.827 -2.546
F 0.904 2.001 -3.954
F -1.077 1.172 -3.788
C -0.520 0.048 -1.265
H 0.594 0.874 3.907
H -0.688 1.523 2.946
H -1.899 0.321 1.487
H -2.340 -1.143 2.364
H -0.747 -2.456 0.973
H -2.034 -1.723 0.017
H 1.569 -1.664 0.761
H 3.242 -0.467 -0.610
H 2.506 1.078 -2.402
H -1.575 0.189 -1.466

NC[C@H](O)CC(F)(F)F, C4H8F3NO

Rotational constants (GHz): 2.931, 0.921, 0.823

17
NC[C@H](O)CC(F)(F)F C4H8F3NO
N -0.942 2.172 0.573
C -0.862 0.719 0.400
C 0.438 0.411 -0.332
O 0.519 1.206 -1.497
C 0.567 -1.025 -0.810
C 0.621 -2.060 0.278
F 0.962 -3.257 -0.211
F -0.560 -2.217 0.896
F 1.516 -1.752 1.229
H -1.892 2.462 0.754
H -0.388 2.466 1.366
H -1.695 0.404 -0.228
H -0.914 0.163 1.338
H 1.278 0.641 0.335
H 0.132 2.054 -1.240
H 1.485 -1.114 -1.388
H -0.267 -1.275 -1.465

COC(=O)[C@H]1CC[C@@H](C(C)C)C1=O, C10H16O3

Rotational constants (GHz): 1.386, 0.518, 0.489

29
COC(=O)[C@H]1CC[C@@H](C(C)C)C1=O C10H16O3
C -0.561 -1.839 3.720
O -0.029 -0.626 3.173
C 0.566 -0.768 1.985
O 0.705 -1.826 1.422
C 0.998 0.565 1.426
C 2.115 0.429 0.392
C 1.392 0.201 -0.942
C 0.163 1.108 -0.865
C -1.037 0.777 -1.753
C -1.612 -0.606 -1.465
C -0.667 0.912 -3.225
C -0.189 1.131 0.616
O -1.222 1.522 1.093
H 0.229 -2.574 3.848
H -0.989 -1.561 4.676
H -1.324 -2.244 3.060
H 1.209 1.238 2.254
H 2.680 1.361 0.356
H 2.801 -0.379 0.634
H 2.026 0.427 -1.797
H 1.089 -0.843 -1.008
H 0.480 2.136 -1.088
H -1.807 1.515 -1.514
H -0.902 -1.394 -1.717
H -1.885 -0.718 -0.416
H -2.509 -0.768 -2.061
H -0.273 1.905 -3.447
H 0.091 0.178 -3.502
H -1.537 0.744 -3.858